Bond dissociation enthalpy by substituent, calculated (gas phase, 298.15 K, ±1.9 kJ/mol)

| substituent | molecule | product | bond dissociation enthalpy (kJ/mol) |
| --- | --- | --- | --- |
| amino | Nc1cnc(S)cn1 | Nc1[c]nc(S)cn1 + [H] | 446 |
| hydroxy | Oc1cnc(S)cn1 | Oc1[c]nc(S)cn1 + [H] | 455 |
| chloro | Sc1cnc(Cl)cn1 | Sc1cnc(Cl)[c]n1 + [H] | 457 |
| vinyl | C=Cc1cnc(S)cn1 | C=Cc1[c]nc(S)cn1 + [H] | 449 |
| carboxy | O=C(O)c1cnc(S)cn1 | O=C(O)c1[c]nc(S)cn1 + [H] | 463 |
| acetamido | CC(=O)Nc1cnc(S)cn1 | CC(=O)Nc1[c]nc(S)cn1 + [H] | 458 |
| mercapto | Sc1cnc(S)cn1 | Sc1[c]nc(S)cn1 + [H] | 451 |
| methoxy | COc1cnc(S)cn1 | COc1[c]nc(S)cn1 + [H] | 453 |
| trifluoromethyl | FC(F)(F)c1cnc(S)cn1 | FC(F)(F)c1[c]nc(S)cn1 + [H] | 457 |
| dimethylamino | CN(C)c1cnc(S)cn1 | CN(C)c1[c]nc(S)cn1 + [H] | 439 |
| acetyl | CC(=O)c1cnc(S)cn1 | CC(=O)c1[c]nc(S)cn1 + [H] | 459 |
| phenyl | Sc1cnc(-c2ccccc2)cn1 | Sc1cnc(-c2ccccc2)[c]n1 + [H] | 444 |

| substituent | molecule | product | bond dissociation enthalpy (kJ/mol) |
| --- | --- | --- | --- |
| methoxy | COc1ccccn1 | COc1ccc[c]n1 + [H] | 452 |
| nitro | O=[N+]([O-])c1ccccn1 | O=[N+]([O-])c1ccc[c]n1 + [H] | 456 |
| benzyl | c1ccc(Cc2ccccn2)cc1 | [c]1cccc(Cc2ccccc2)n1 + [H] | 448 |
| methoxymethyl | COCc1ccccn1 | COCc1ccc[c]n1 + [H] | 449 |
| trifluoromethyl | FC(F)(F)c1ccccn1 | FC(F)(F)c1ccc[c]n1 + [H] | 453 |
| ethyl | CCc1ccccn1 | CCc1ccc[c]n1 + [H] | 447 |
| peroxycarboxy | O=C(OO)c1ccccn1 | O=C(OO)c1ccc[c]n1 + [H] | 452 |
| dimethoxyphosphoryl | COP(=O)(OC)c1ccccn1 | COP(=O)(OC)c1ccc[c]n1 + [H] | 450 |
| ethynyl | C#Cc1ccccn1 | C#Cc1ccc[c]n1 + [H] | 449 |
| cyclobutyl | c1ccc(C2CCC2)nc1 | [c]1cccc(C2CCC2)n1 + [H] | 447 |
| 2-furyl | c1ccc(-c2ccco2)nc1 | [c]1cccc(-c2ccco2)n1 + [H] | 449 |
| amino | Nc1ccccn1 | Nc1ccc[c]n1 + [H] | 450 |

| substituent | molecule | product | bond dissociation enthalpy (kJ/mol) |
| --- | --- | --- | --- |
| hydroxy | CC(=O)NCO | C[C]=O + [NH]CO | 408 |
| dimethylamino | CC(=O)NCN(C)C | C[C]=O + CN(C)C[NH] | 404 |
| methoxycarbonyl | COC(=O)CNC(C)=O | COC(=O)C[NH] + C[C]=O | 405 |
| dimethylphosphino | CC(=O)NCP(C)C | C[C]=O + CP(C)C[NH] | 396 |
| cyclopropyl | CC(=O)NCC1CC1 | C[C]=O + [NH]CC1CC1 | 403 |
| trimethylsilyl | CC(=O)NC[Si](C)(C)C | C[C]=O + C[Si](C)(C)C[NH] | 387 |
| difluoromethyl | CC(=O)NCC(F)F | C[C]=O + [NH]CC(F)F | 407 |
| allyl | C=CCCNC(C)=O | C=CCC[NH] + C[C]=O | 405 |
| 4-nitrophenyl | CC(=O)NCc1ccc([N+](=O)[O-])cc1 | C[C]=O + [NH]Cc1ccc([N+](=O)[O-])cc1 | 403 |
| 4-fluorophenyl | CC(=O)NCc1ccc(F)cc1 | C[C]=O + [NH]Cc1ccc(F)cc1 | 405 |
| isopropyl | CC(=O)NCC(C)C | C[C]=O + CC(C)C[NH] | 403 |
| vinyl | C=CCNC(C)=O | C=CC[NH] + C[C]=O | 403 |